# Electron affinities of radicals (calculated, isolated molecules, 298.15 K, ±0.5 kcal/mol)

| radical | anion | electron affinity (kcal/mol) |
| --- | --- | --- |
| C=CC=CC=CCC[O] | C=CC=CC=CCC[O-] | 48.8 |
| O=C(O)[CH]C=C=CCO | O=C(O)[CH-]C=C=CCO | 48.8 |
| [O]C(=O)CC=C=CCO | O=C([O-])CC=C=CCO | 89.8 |